**Reaction energies, calculated (gas phase, 298.15 K, ±3 kJ/mol)**

reaction	reaction enthalpy (kJ/mol)
C#Cc1cscc1C(C)(C)C + hydrogen ([H][H]) ⇌ C=Cc1cscc1C(C)(C)C	-160
C#Cc1cscc1C(C)=O + nitric acid (O[N+](=O)[O-]) ⇌ C#Cc1c(C(C)=O)csc1[N+](=O)[O-] + water (O)	-93
C#Cc1cscc1C(N)=O + methane (C) ⇌ C#Cc1cscc1C + formamide (NC=O)	35